Distorted molecules: computed positions (Å), displacements from the relaxed shape (Å), forces (eV/Å, ±0.009) and work on the way back, half of force times distance (eV); atoms in the order of the SMILES, hydrogens last

# FC(F)/C=C/[C@H]1C[C@H]1CCl

Positions:
F1 2.401 -1.228 -2.892
C2 1.039 -0.710 -2.506
F3 0.930 0.426 -3.213
C4 1.209 -0.374 -1.072
C5 0.090 -0.977 -0.387
C6 0.063 -0.741 1.066
C7 0.321 0.350 1.680
C8 -0.988 0.369 1.556
C9 -1.773 1.303 0.573
Cl10 -1.858 2.722 1.425
H11 0.393 -1.491 -2.947
H12 1.753 0.252 -0.690
H13 -0.757 -1.744 -0.884
H14 0.040 -1.827 1.586
H15 0.854 0.164 2.914
H16 1.137 1.034 1.283
H17 -1.737 -0.023 2.394
H18 -2.487 0.916 0.539
H19 -1.058 1.335 -0.309

Displacements:
F1 -0.045 -0.072 -0.043
C2 -0.144 0.031 0.050
F3 -0.043 0.037 0.077
C4 0.148 0.070 0.035
C5 -0.053 0.066 -0.037
C6 0.142 0.065 -0.026
C7 -0.167 -0.034 -0.128
C8 0.004 0.060 -0.027
C9 -0.151 0.062 -0.030
Cl10 -0.009 -0.141 0.093
H11 -0.093 0.012 -0.045
H12 -0.006 -0.030 0.021
H13 -0.248 0.032 -0.069
H14 0.200 -0.112 -0.088
H15 -0.010 -0.078 0.105
H16 0.116 -0.085 0.061
H17 -0.131 -0.091 -0.045
H18 0.122 0.010 0.243
H19 -0.057 -0.045 -0.032

Forces:
F1 -1.952 0.546 0.212
C2 4.658 0.165 -1.108
F3 -0.425 0.151 -0.560
C4 -12.079 -10.106 -3.629
C5 2.364 0.550 -1.429
C6 -5.005 -11.224 -3.840
C7 13.325 8.117 9.388
C8 -8.571 -1.841 0.257
C9 22.015 5.827 0.988
Cl10 -0.555 3.368 1.090
H11 -0.048 0.592 1.067
H12 6.096 6.442 3.626
H13 2.740 2.266 1.266
H14 -0.192 2.717 -0.744
H15 -1.715 0.619 -3.425
H16 -1.610 -0.025 0.201
H17 2.072 1.070 -1.576
H18 -19.387 -9.585 -2.328
H19 -1.730 0.349 0.544

Work:
F1 -0.020
C2 0.361
F3 0.010
C4 1.311
C5 0.018
C6 0.670
C7 1.851
C8 0.076
C9 1.496
Cl10 0.184
H11 0.018
H12 0.077
H13 0.347
H14 0.139
H15 0.195
H16 0.086
H17 0.149
H18 1.513
H19 -0.033

Sum of the work: 8.450 eV. Energy above the relaxed shape: 8.156 eV

# CC(=O)OC(=O)CCC(=O)c1ccccc1

Positions:
C1 -1.035 2.391 2.824
C2 -1.512 3.512 1.919
O3 -1.901 4.605 2.286
O4 -1.247 3.430 0.463
C5 -0.371 2.536 0.126
O6 0.634 2.477 0.614
C7 -0.683 2.065 -1.275
C8 0.188 0.830 -1.362
C9 -0.338 -0.195 -0.532
O10 -1.036 -0.053 0.289
C11 0.178 -1.628 -0.685
C12 1.324 -1.901 -1.492
C13 1.824 -3.263 -1.666
C14 1.357 -4.087 -0.738
C15 0.231 -3.912 0.322
C16 -0.167 -2.630 0.198
H17 0.287 2.738 3.202
H18 -1.524 2.765 3.781
H19 -1.118 1.596 2.435
H20 -1.806 1.882 -1.334
H21 -0.306 2.921 -1.953
H22 1.108 0.861 -1.306
H23 -0.072 0.282 -2.401
H24 1.540 -1.418 -2.336
H25 2.504 -3.603 -2.332
H26 1.773 -5.210 -0.734
H27 0.134 -4.769 0.918
H28 -0.822 -2.347 1.018

Displacements:
C1 -0.079 -0.166 -0.067
C2 -0.123 -0.121 -0.025
O3 -0.052 -0.083 0.040
O4 0.094 0.115 -0.117
C5 -0.074 -0.066 0.044
O6 -0.124 -0.007 -0.029
C7 -0.072 0.010 0.008
C8 0.049 0.073 0.156
C9 -0.056 0.104 -0.015
O10 0.055 -0.023 -0.062
C11 -0.134 0.033 -0.070
C12 0.037 0.076 0.068
C13 0.004 -0.002 -0.053
C14 -0.021 0.146 -0.016
C15 -0.172 0.010 0.098
C16 -0.041 0.011 -0.081
H17 0.177 0.079 0.124
H18 -0.021 0.072 -0.037
H19 0.015 0.027 -0.036
H20 -0.121 -0.036 0.035
H21 0.000 0.116 0.062
H22 -0.107 -0.055 0.113
H23 -0.032 -0.105 0.128
H24 -0.100 -0.189 -0.081
H25 -0.075 -0.103 0.011
H26 -0.018 0.020 0.031
H27 0.073 -0.091 0.002
H28 0.058 0.031 0.013

Forces:
C1 3.633 14.268 6.901
C2 1.451 3.361 -0.879
O3 0.069 -2.418 -0.448
O4 -3.903 1.195 3.823
C5 -5.188 1.591 -6.158
O6 8.355 -1.917 4.410
C7 0.475 0.356 0.195
C8 -9.766 -1.258 -6.243
C9 8.682 -5.425 -7.563
O10 -10.621 3.078 11.506
C11 4.199 -0.127 -2.252
C12 -2.303 -3.651 0.660
C13 -2.651 3.697 3.225
C14 -1.663 -6.643 3.490
C15 5.684 0.974 -5.909
C16 -3.136 0.374 3.887
H17 -4.012 -1.297 -1.685
H18 0.215 -1.726 -1.048
H19 -0.972 -11.226 -4.327
H20 1.695 0.139 -0.413
H21 -0.896 -1.436 0.901
H22 8.965 1.087 0.499
H23 0.941 1.404 1.523
H24 0.975 3.284 -2.678
H25 2.076 -0.379 -2.073
H26 -0.816 2.437 -0.152
H27 -0.917 -0.255 1.150
H28 -0.572 0.511 -0.339

Work:
C1 1.559
C2 0.282
O3 -0.090
O4 0.338
C5 -0.004
O6 0.575
C7 0.015
C8 0.772
C9 0.468
O10 0.684
C11 0.205
C12 0.159
C13 0.094
C14 0.495
C15 0.773
C16 0.091
H17 0.511
H18 0.045
H19 0.081
H20 0.112
H21 0.055
H22 0.481
H23 -0.009
H24 0.251
H25 0.070
H26 -0.029
H27 0.021
H28 0.011

Sum of the work: 8.017 eV. Energy above the relaxed shape: 8.032 eV

# OOC/C=C/Cl

Positions:
O1 0.569 -0.003 1.968
O2 0.563 1.228 1.291
C3 0.789 0.795 0.031
C4 -0.551 0.212 -0.575
C5 -0.551 -1.314 -0.949
Cl6 -1.935 -1.921 -1.626
H7 -0.277 -0.168 2.120
H8 1.694 0.112 -0.268
H9 0.793 1.780 -0.515
H10 -1.502 0.816 -0.838
H11 0.341 -1.819 -0.865

Displacements:
O1 -0.001 0.064 -0.094
O2 0.001 0.052 -0.029
C3 0.067 -0.031 0.082
C4 -0.044 0.018 0.044
C5 -0.032 -0.230 0.034
Cl6 -0.020 -0.056 -0.002
H7 0.099 0.043 -0.070
H8 0.103 -0.065 -0.108
H9 -0.135 -0.005 0.013
H10 -0.101 0.019 -0.133
H11 -0.002 -0.090 0.039

Forces:
O1 5.938 -0.096 0.955
O2 0.726 -0.031 1.114
C3 -1.873 0.944 -5.046
C4 0.450 -5.925 -1.552
C5 -1.133 9.009 1.810
Cl6 -0.883 -1.029 -0.605
H7 -6.008 -1.000 0.967
H8 -1.548 1.386 1.265
H9 0.938 -0.794 0.150
H10 1.862 -0.967 0.760
H11 1.532 -1.495 0.180

Work:
O1 0.051
O2 0.017
C3 0.284
C4 0.097
C5 0.987
Cl6 -0.038
H7 0.353
H8 0.193
H9 0.060
H10 0.154
H11 -0.069

Sum of the work: 2.089 eV. Energy above the relaxed shape: 2.286 eV